**Calculated reaction thermochemistry (isolated molecules, 298.15 K, ±0.02 eV)**

reaction: type | reaction enthalpy (eV)
CN(C)CC#CCF + methane, C -> CC#CCF + trimethylamine, CN(C)C: exchange of groups with methane | 0.097
CN(C)CC#CCF + methane, C -> fluoromethylacetylene, C#CCF + CCN(C)C: exchange of groups with methane | 0.281